## Electron affinities of radicals, calculated (gas phase, 298.15 K, ±3 kJ/mol)

{"radical": "[NH]CN=CC=Cc1ccncc1", "anion": "[NH-]CN=CC=Cc1ccncc1", "electron_affinity_kj_per_mol": 135.0}
{"radical": "Cc1nc[nH]c1[O]", "anion": "Cc1nc[nH]c1[O-]", "electron_affinity_kj_per_mol": 154.9}
{"radical": "CC(=O)c1cccc(N[CH]S(C)(=O)=O)c1", "anion": "CC(=O)c1cccc(N[CH-]S(C)(=O)=O)c1", "electron_affinity_kj_per_mol": 196.9}
{"radical": "[CH2]C(=O)c1cccc(NCS(C)(=O)=O)c1", "anion": "[CH2-]C(=O)c1cccc(NCS(C)(=O)=O)c1", "electron_affinity_kj_per_mol": 235.2}
{"radical": "[CH2]S(=O)(=O)CNc1cccc(C(C)=O)c1", "anion": "[CH2-]S(=O)(=O)CNc1cccc(C(C)=O)c1", "electron_affinity_kj_per_mol": 251.7}
{"radical": "CC(=O)c1cccc([N]CS(C)(=O)=O)c1", "anion": "CC(=O)c1cccc([N-]CS(C)(=O)=O)c1", "electron_affinity_kj_per_mol": 261.2}